Distorted molecules: calculated positions (Å), displacements from the relaxed shape (Å), forces (eV/Å, ±0.009) and work on the way back, half of force times distance (eV); atoms in the order of the SMILES, hydrogens last

O=C(CC(F)F)C[C@@H](O)C1CC1

atom x y z dx dy dz Fx Fy Fz work
O1 1.789 1.627 -0.215 0.113 -0.033 0.033 -3.616 -5.090 -4.236 0.190
C2 1.035 0.662 -1.003 -0.029 -0.185 -0.099 5.538 7.316 10.925 1.298
C3 0.691 1.016 -2.227 0.093 -0.122 0.083 -6.059 8.493 -1.856 0.877
C4 1.200 2.275 -2.785 0.053 -0.155 0.061 0.907 5.706 -3.818 0.535
F5 2.474 2.357 -3.374 0.012 0.078 -0.220 -0.028 -1.215 3.034 0.381
F6 0.629 2.706 -4.101 0.124 -0.048 -0.099 -1.733 -1.575 2.050 0.171
C7 0.585 -0.459 -0.261 -0.079 0.028 0.048 6.012 -5.490 -8.611 0.521
C8 -0.293 -0.354 0.683 0.162 -0.079 -0.016 -9.601 5.910 8.431 1.079
O9 -1.532 0.172 0.186 0.010 -0.106 0.225 0.109 1.915 -5.909 0.766
C10 -0.894 -1.355 1.436 -0.046 0.188 0.042 2.813 -9.951 0.192 0.996
C11 0.051 -1.946 2.619 0.178 -0.019 -0.032 -5.793 -0.956 -0.833 0.493
C12 -1.554 -1.440 2.777 -0.007 -0.002 0.054 2.180 2.748 -1.389 0.048
H13 -0.554 1.339 -2.265 -0.061 0.160 0.019 3.021 -1.506 0.250 0.210
H14 0.854 0.298 -2.782 -0.024 -0.027 0.199 0.932 -7.039 -6.266 0.540
H15 0.908 3.235 -2.186 -0.149 -0.031 -0.030 1.257 -2.136 -0.581 0.052
H16 0.350 -1.291 -1.135 0.026 -0.112 -0.057 -0.063 1.478 2.289 0.149
H17 1.487 -0.827 0.173 -0.043 0.079 -0.029 0.822 -0.595 0.521 0.049
H18 -0.180 0.434 1.419 -0.073 -0.014 -0.028 2.088 0.551 0.255 0.084
H19 -2.346 0.334 0.597 -0.048 0.004 0.047 -0.752 -0.234 1.954 -0.063
H20 -0.959 -2.237 0.602 0.204 0.107 -0.136 -1.048 1.516 2.318 0.183
H21 0.574 -1.107 2.939 -0.072 0.153 -0.063 1.844 0.283 1.321 0.086
H22 -0.048 -3.055 2.870 -0.106 -0.081 0.041 1.335 1.974 -0.341 0.158
H23 -2.291 -2.221 2.843 0.030 -0.066 -0.106 -0.160 0.253 0.375 0.031
H24 -1.714 -0.358 3.173 -0.006 0.089 0.048 -0.004 -2.355 -0.078 0.107

Sum of the work: 8.938 eV. Energy above the relaxed shape: 9.146 eV

C=CCc1cc(CF)[nH]n1

atom x y z dx dy dz Fx Fy Fz work
C1 3.287 1.011 0.201 0.019 -0.048 0.005 -2.980 0.978 -1.266 0.055
C2 2.020 1.514 -0.030 -0.009 0.014 -0.018 2.576 0.005 2.271 0.032
C3 1.177 1.095 -1.110 0.017 0.035 0.042 -0.984 -2.629 -2.610 0.109
C4 -0.087 0.366 -0.687 0.007 -0.027 -0.006 -0.615 1.474 -0.235 0.021
C5 -0.227 -0.683 0.234 -0.003 -0.004 0.002 0.739 -0.382 0.213 0.000
C6 -1.555 -0.967 0.316 0.022 -0.050 0.007 -1.258 1.919 -1.305 0.066
C7 -2.359 -1.931 1.057 -0.003 0.005 0.004 -0.260 -1.088 0.675 0.001
F8 -3.452 -1.335 1.722 -0.010 0.008 0.035 0.671 -0.194 -0.481 0.013
N9 -2.154 -0.056 -0.539 0.011 -0.031 -0.018 -1.386 -0.192 0.236 0.007
N10 -1.300 0.797 -1.129 -0.017 -0.001 -0.012 1.217 -1.024 0.685 0.014
H11 3.837 1.394 0.997 -0.019 -0.008 -0.038 0.892 0.376 1.216 0.033
H12 3.756 0.318 -0.476 0.029 -0.025 -0.001 -0.064 -0.145 -0.105 -0.001
H13 1.559 2.236 0.687 -0.031 0.024 0.008 0.650 -0.592 -0.549 0.019
H14 0.866 1.888 -1.776 0.001 -0.027 -0.016 -0.090 0.425 0.014 0.006
H15 1.714 0.348 -1.791 -0.011 -0.030 0.001 -0.314 1.004 0.850 0.013
H16 0.545 -1.179 0.786 -0.014 0.017 0.028 0.251 -0.048 0.008 0.002
H17 -1.714 -2.411 1.802 0.017 -0.004 -0.005 -0.300 0.098 -0.031 0.003
H18 -2.761 -2.722 0.404 -0.002 -0.022 0.014 -0.045 0.387 0.234 0.003
H19 -3.168 0.132 -0.638 -0.021 -0.009 -0.002 1.300 -0.373 0.177 0.012

Sum of the work: 0.408 eV. Energy above the relaxed shape: 0.411 eV

C[S@@](=O)[C@@H](c1ccccc1)[C@@H]1CO1

atom x y z dx dy dz Fx Fy Fz work
C1 -0.340 -3.416 0.017 0.000 0.000 0.000 -0.011 -0.018 0.002 0.000
S2 -1.012 -1.895 -0.661 0.000 0.000 0.000 -0.012 -0.007 0.018 0.000
O3 -2.267 -1.628 0.087 0.000 0.000 0.000 0.010 0.004 -0.005 0.000
C4 0.254 -0.747 0.018 0.000 0.000 0.000 0.006 -0.008 -0.004 0.000
C5 0.005 0.627 -0.540 0.000 0.000 0.000 -0.046 0.006 0.018 0.000
C6 0.960 1.231 -1.355 0.000 0.000 0.000 0.000 0.041 -0.009 0.000
C7 0.753 2.511 -1.860 0.000 0.000 0.000 -0.041 -0.009 0.016 0.000
C8 -0.418 3.196 -1.555 0.000 0.000 0.000 0.044 -0.016 -0.012 0.000
C9 -1.378 2.596 -0.747 0.000 0.000 0.000 -0.001 0.025 -0.005 0.000
C10 -1.172 1.320 -0.239 0.000 0.000 0.000 0.040 -0.034 -0.001 0.000
C11 0.226 -0.762 1.523 0.000 0.000 0.000 0.114 0.094 -0.164 0.000
C12 1.393 -0.311 2.274 0.000 0.000 0.000 2.902 0.792 -1.965 0.000
O13 1.093 -1.708 2.159 0.000 0.000 0.000 0.137 0.200 0.083 0.000
H14 0.647 -3.598 -0.405 0.000 0.000 0.000 0.006 0.004 0.004 0.000
H15 -1.027 -4.203 -0.287 0.000 0.000 0.000 0.007 0.009 -0.001 0.000
H16 -0.293 -3.349 1.100 0.000 0.000 0.000 0.000 0.000 -0.011 0.000
H17 1.220 -1.125 -0.326 0.000 0.000 0.000 -0.013 0.015 0.014 0.000
H18 1.872 0.700 -1.594 0.000 0.000 0.000 0.010 -0.011 -0.003 0.000
H19 1.503 2.970 -2.488 0.000 0.000 0.000 0.001 -0.002 -0.001 0.000
H20 -0.582 4.190 -1.947 0.000 0.000 0.000 -0.003 -0.002 0.003 0.000
H21 -2.292 3.122 -0.512 0.000 0.000 0.000 -0.007 0.003 -0.002 0.000
H22 -1.929 0.846 0.370 0.000 0.000 0.000 -0.008 0.000 0.002 0.000
H23 -0.756 -0.679 1.973 0.000 0.000 0.000 -0.031 0.015 0.012 0.000
H24 1.265 0.103 3.264 0.000 0.000 0.000 0.186 0.057 -0.037 0.000
H25 2.448 0.076 1.621 0.176 0.064 -0.108 -3.288 -1.158 2.051 0.437

Sum of the work: 0.437 eV. Energy above the relaxed shape: 0.537 eV

F[C@@H]1C=C1C1CC1

atom x y z dx dy dz Fx Fy Fz work
F1 -2.397 -0.457 -1.790 -0.092 -0.029 0.180 -1.016 0.600 -6.605 0.556
C2 -2.007 -0.469 -0.590 0.070 0.123 0.012 -6.211 -4.455 3.976 0.468
C3 -1.778 0.795 0.100 -0.023 0.207 -0.097 4.569 -6.343 -1.416 0.640
C4 -0.771 -0.292 -0.134 -0.008 -0.065 -0.063 1.664 7.512 3.497 0.361
C5 0.639 -0.406 0.080 -0.012 0.148 0.075 0.484 -7.892 -2.888 0.695
C6 1.629 0.514 -0.362 -0.019 -0.008 0.013 -1.276 3.021 1.439 -0.009
C7 1.520 0.108 1.111 0.037 -0.032 0.054 -2.483 4.102 0.133 0.108
H8 -2.651 -1.467 -0.226 0.022 -0.037 0.037 1.292 2.271 0.283 0.023
H9 -2.159 1.605 0.597 -0.040 0.108 -0.038 -0.694 1.657 1.006 -0.084
H10 1.076 -1.539 -0.312 0.161 0.029 -0.060 -1.642 2.746 1.229 0.129
H11 1.334 1.448 -0.784 0.098 -0.015 -0.082 -0.578 0.875 0.681 0.063
H12 2.405 0.221 -0.897 -0.134 0.021 -0.007 3.343 -1.961 -2.002 0.238
H13 0.904 0.908 1.689 -0.053 0.084 -0.017 1.880 -1.568 -0.347 0.113
H14 2.292 -0.497 1.466 0.028 -0.060 -0.061 0.669 -0.563 1.014 0.005

Sum of the work: 3.304 eV. Energy above the relaxed shape: 3.574 eV

CC[C@@H](Br)C1CCC1

atom x y z dx dy dz Fx Fy Fz work
C1 0.961 -1.972 -2.184 0.000 0.000 0.000 -0.001 0.008 -0.036 0.000
C2 0.719 -1.466 -0.772 0.000 0.000 0.000 -0.420 -0.184 -0.099 0.000
C3 -0.363 -0.410 -0.665 0.000 0.000 0.000 -0.602 -0.352 -0.054 0.000
Br4 -2.286 -1.251 -1.198 -0.174 -0.076 -0.049 1.754 0.765 0.476 0.193
C5 -0.476 0.191 0.710 0.000 0.000 0.000 -0.472 -0.265 -0.104 0.000
C6 0.700 1.084 1.183 0.000 0.000 0.000 0.062 0.036 -0.050 0.000
C7 -0.340 2.009 1.851 0.000 0.000 0.000 -0.016 -0.013 0.042 0.000
C8 -1.417 1.392 0.931 0.000 0.000 0.000 0.020 0.021 0.014 0.000
H9 0.068 -2.445 -2.588 0.000 0.000 0.000 -0.006 0.015 0.025 0.000
H10 1.238 -1.152 -2.847 0.000 0.000 0.000 -0.010 -0.011 0.005 0.000
H11 1.769 -2.702 -2.199 0.000 0.000 0.000 0.018 -0.004 0.000 0.000
H12 1.635 -1.011 -0.382 0.000 0.000 0.000 -0.046 0.069 0.015 0.000
H13 0.469 -2.293 -0.105 0.000 0.000 0.000 0.028 0.006 0.000 0.000
H14 -0.213 0.374 -1.407 0.000 0.000 0.000 -0.336 -0.104 -0.147 0.000
H15 -0.677 -0.595 1.442 0.000 0.000 0.000 0.018 0.036 -0.007 0.000
H16 1.465 0.630 1.809 0.000 0.000 0.000 -0.022 -0.015 -0.029 0.000
H17 1.178 1.575 0.334 0.000 0.000 0.000 0.007 0.010 0.000 0.000
H18 -0.174 3.081 1.792 0.000 0.000 0.000 0.007 0.002 -0.005 0.000
H19 -0.503 1.731 2.892 0.000 0.000 0.000 0.007 0.003 -0.030 0.000
H20 -2.401 1.194 1.347 0.000 0.000 0.000 0.010 -0.016 -0.012 0.000
H21 -1.528 1.964 0.010 0.000 0.000 0.000 -0.002 -0.006 -0.004 0.000

Sum of the work: 0.193 eV. Energy above the relaxed shape: 0.226 eV